# Computed conformers (gas phase, atoms numbered as in the SMILES, hydrogens last, from a machine-learned potential, ±0.4 kJ/mol)

## C[C@H]1CO[C@@H](C(=O)OC2CCC2)C1

{"conformer": "1", "shape": "O4-C5-C6-O7 23°; C5-C6-O8-C9 -176°; C6-O8-C9-C10 76°", "delta_e_kj_per_mol": 0.00}
{"conformer": "2", "shape": "O4-C5-C6-O7 24°; C5-C6-O8-C9 -176°; C6-O8-C9-C10 -79°", "delta_e_kj_per_mol": 0.33}
{"conformer": "3", "shape": "O4-C5-C6-O7 -146°; C5-C6-O8-C9 178°; C6-O8-C9-C10 177°", "delta_e_kj_per_mol": 0.69}
{"conformer": "4", "shape": "O4-C5-C6-O7 -141°; C5-C6-O8-C9 178°; C6-O8-C9-C10 -178°", "delta_e_kj_per_mol": 0.84}

## C[C@H]1CO[C@H](Cc2cn[nH]n2)[C@H]2CC[C@@H](C(F)F)C[C@@H]21

{"conformer": "1", "shape": "O4-C5-C6-C7 -68°; C5-C6-C7-C8 64°; C14-C15-C16-F17 61°", "delta_e_kj_per_mol": 0.00}
{"conformer": "2", "shape": "O4-C5-C6-C7 -68°; C5-C6-C7-C8 65°; C14-C15-C16-F17 55°", "delta_e_kj_per_mol": 0.72}
{"conformer": "3", "shape": "O4-C5-C6-C7 65°; C5-C6-C7-C8 -61°; C14-C15-C16-F17 -62°", "delta_e_kj_per_mol": 3.19}